**Conformers of O=C(O)C/C=C\[C@H]1C[C@@H]1C(F)F, computed (isolated molecules, atoms numbered as in the SMILES, hydrogens last, ±0.1 kcal/mol)**

conformer: shape, energy above the lowest (kcal/mol)
1: O1-C2-O3-H13 -1°; O1-C2-C4-C5 -11°; C2-C4-C5-C6 -149°; C5-C6-C7-C8 149°; C8-C9-C10-F11 -152°, 0.00
2: O1-C2-O3-H13 -2°; O1-C2-C4-C5 -21°; C2-C4-C5-C6 101°; C5-C6-C7-C8 -131°; C8-C9-C10-F11 -152°, 0.06
3: O1-C2-O3-H13 1°; O1-C2-C4-C5 -72°; C2-C4-C5-C6 -116°; C5-C6-C7-C8 150°; C8-C9-C10-F11 -151°, 0.50
4: O1-C2-O3-H13 -2°; O1-C2-C4-C5 -23°; C2-C4-C5-C6 103°; C5-C6-C7-C8 -127°; C8-C9-C10-F11 88°, 0.52
5: O1-C2-O3-H13 0°; O1-C2-C4-C5 4°; C2-C4-C5-C6 -124°; C5-C6-C7-C8 58°; C8-C9-C10-F11 -152°, 1.27